# Conformers, computed (isolated molecules, atoms numbered as in the SMILES, hydrogens last, from a machine-learned potential, ±0.1 kcal/mol)

## COCC(=O)Nc1cccc(C(=O)O)c1

conformer: shape | ΔE (kcal/mol)
1: C1-O2-C3-C4 180°; O2-C3-C4-O5 180°; C3-C4-N6-C7 -180°; C4-N6-C7-C8 0°; C10-C11-C12-O13 -180°; hydrogen bond N6-H···O2 2.02 Å | 0.00
2: C1-O2-C3-C4 83°; O2-C3-C4-O5 -164°; C3-C4-N6-C7 178°; C4-N6-C7-C8 3°; C10-C11-C12-O13 180°; hydrogen bond N6-H···O2 2.13 Å | 0.63
3: C1-O2-C3-C4 -180°; O2-C3-C4-O5 -180°; C3-C4-N6-C7 180°; C4-N6-C7-C8 180°; C10-C11-C12-O13 0°; hydrogen bond N6-H···O2 2.03 Å | 0.78
4: C1-O2-C3-C4 83°; O2-C3-C4-O5 -164°; C3-C4-N6-C7 178°; C4-N6-C7-C8 3°; C10-C11-C12-O13 0°; hydrogen bond N6-H···O2 2.13 Å | 0.91
5: C1-O2-C3-C4 180°; O2-C3-C4-O5 -180°; C3-C4-N6-C7 180°; C4-N6-C7-C8 -180°; C10-C11-C12-O13 180°; hydrogen bond N6-H···O2 2.03 Å | 1.27

## CP(C)C[C@H](CN(C(=O)CS)[C@H]1CN[C@H](CN)C1)c1ccccn1

1: C1-P2-C4-C5 80°; P2-C4-C5-C6 -168°; C4-C5-C6-N7 -179°; C5-C6-N7-C8 -70°; C6-N7-C8-O9 1° | 0.00
2: C1-P2-C4-C5 72°; P2-C4-C5-C6 -173°; C4-C5-C6-N7 171°; C5-C6-N7-C8 -78°; C6-N7-C8-O9 -173° | 0.27
3: C1-P2-C4-C5 51°; P2-C4-C5-C6 -165°; C4-C5-C6-N7 63°; C5-C6-N7-C8 -107°; C6-N7-C8-O9 179° | 2.81
4: C1-P2-C4-C5 -60°; P2-C4-C5-C6 -165°; C4-C5-C6-N7 55°; C5-C6-N7-C8 70°; C6-N7-C8-O9 -4° | 3.51
5: C1-P2-C4-C5 175°; P2-C4-C5-C6 -171°; C4-C5-C6-N7 61°; C5-C6-N7-C8 -97°; C6-N7-C8-O9 -1° | 4.70

## CP(C)C[C@H](CN(C(=O)CS)[C@@H]1CN[C@H](CN)C1)c1ccccn1

1: C1-P2-C4-C5 179°; P2-C4-C5-C6 -168°; C4-C5-C6-N7 -178°; C5-C6-N7-C8 -78°; C6-N7-C8-O9 1° | 0.00
2: C1-P2-C4-C5 179°; P2-C4-C5-C6 -168°; C4-C5-C6-N7 179°; C5-C6-N7-C8 -86°; C6-N7-C8-O9 -178°; hydrogen bond N17-H···O9 2.13 Å | 0.15
3: C1-P2-C4-C5 162°; P2-C4-C5-C6 179°; C4-C5-C6-N7 52°; C5-C6-N7-C8 69°; C6-N7-C8-O9 -3° | 2.73
4: C1-P2-C4-C5 -61°; P2-C4-C5-C6 -57°; C4-C5-C6-N7 175°; C5-C6-N7-C8 -79°; C6-N7-C8-O9 -1° | 3.91
5: C1-P2-C4-C5 37°; P2-C4-C5-C6 -171°; C4-C5-C6-N7 60°; C5-C6-N7-C8 -108°; C6-N7-C8-O9 176° | 5.49

## CP(C)C[C@H](CN(C(=O)CS)[C@@H]1CN[C@@H](CN)C1)c1ccccn1

1: C1-P2-C4-C5 171°; P2-C4-C5-C6 -170°; C4-C5-C6-N7 58°; C5-C6-N7-C8 -104°; C6-N7-C8-O9 172° | 0.00
2: C1-P2-C4-C5 77°; P2-C4-C5-C6 -170°; C4-C5-C6-N7 172°; C5-C6-N7-C8 -75°; C6-N7-C8-O9 -1° | 0.25
3: C1-P2-C4-C5 77°; P2-C4-C5-C6 -172°; C4-C5-C6-N7 166°; C5-C6-N7-C8 104°; C6-N7-C8-O9 172° | 0.37
4: C1-P2-C4-C5 104°; P2-C4-C5-C6 52°; C4-C5-C6-N7 159°; C5-C6-N7-C8 -71°; C6-N7-C8-O9 4° | 0.57
5: C1-P2-C4-C5 75°; P2-C4-C5-C6 -173°; C4-C5-C6-N7 178°; C5-C6-N7-C8 -79°; C6-N7-C8-O9 3° | 0.73

## Cc1ccc(CC(=S)OCC=O)cc1

1: C4-C5-C6-C7 79°; C5-C6-C7-S8 -102°; C6-C7-O9-C10 -175°; C7-O9-C10-C11 70°; O9-C10-C11-O12 -176° | 0.00
2: C4-C5-C6-C7 -87°; C5-C6-C7-S8 -95°; C6-C7-O9-C10 -176°; C7-O9-C10-C11 71°; O9-C10-C11-O12 -177° | 0.06
3: C4-C5-C6-C7 -90°; C5-C6-C7-S8 -102°; C6-C7-O9-C10 -179°; C7-O9-C10-C11 -78°; O9-C10-C11-O12 -7° | 0.80
4: C4-C5-C6-C7 -95°; C5-C6-C7-S8 -106°; C6-C7-O9-C10 -175°; C7-O9-C10-C11 170°; O9-C10-C11-O12 168° | 1.08
5: C4-C5-C6-C7 -81°; C5-C6-C7-S8 -99°; C6-C7-O9-C10 -175°; C7-O9-C10-C11 178°; O9-C10-C11-O12 -2° | 1.49

## c1ccc([C@H]2CC[C@@H]2C2CCC2)cc1

1: C3-C4-C5-C6 130°; C7-C8-C9-C10 -178° | 0.00
2: C3-C4-C5-C6 -49°; C7-C8-C9-C10 -52° | 0.38
3: C3-C4-C5-C6 124°; C7-C8-C9-C10 -167° | 0.74
4: C3-C4-C5-C6 -112°; C7-C8-C9-C10 -53° | 0.95
5: C3-C4-C5-C6 -100°; C7-C8-C9-C10 177° | 0.96